Bonds broken and formed, computed (isolated molecules, 298.15 K, bond dissociation enthalpies in kcal/mol, from a machine-learned potential, ±0.5 kcal/mol)

CC(CCCO)ON=O + methane, C -> methyl nitrite, CON=O + CCCCCO; broken O-C in CC(CCCO)ON=O 62.0, C-H in methane, C 104.7; formed O-C in methyl nitrite, CON=O 57.7, C-H in CCCCCO 98.5; ΔH 166.7 - 156.2 = 10.5 kcal/mol

C=CCC#CCC(C)(C)C + hydrogen bromide, Br -> C=CCC#CCBr + isobutane, CC(C)C; broken C-C in C=CCC#CCC(C)(C)C 76.9, Br-H in hydrogen bromide, Br 87.2; formed C-Br in C=CCC#CCBr 57.3, C-H in isobutane, CC(C)C 96.8; ΔH 164.1 - 154.1 = 10.0 kcal/mol